Calculated positions (Å), a molecule relaxed and distorted. Atoms in the order of the SMILES, hydrogens last

[SiH3]/C=C\C[SiH3]

Relaxed:
15
positions
Si 1.587 -1.620 -0.060
C -0.131 -1.433 -0.745
C -1.035 -0.544 -0.306
C -0.807 0.468 0.770
Si -0.489 2.166 0.022
H 2.308 -0.331 -0.061
H 1.556 -2.113 1.334
H 2.335 -2.586 -0.887
H -0.436 -2.085 -1.558
H -2.012 -0.509 -0.780
H 0.041 0.199 1.402
H -1.683 0.543 1.417
H -0.324 3.174 1.088
H -1.636 2.548 -0.826
H 0.729 2.123 -0.807

4.457 eV higher:
15
positions
Si 1.500 -1.744 0.138
C -0.066 -1.573 -0.701
C -1.052 -0.479 -0.206
C -0.789 0.451 0.721
Si -0.337 2.253 -0.126
H 2.293 -0.484 -0.340
H 1.350 -2.130 1.406
H 2.308 -2.509 -0.778
H -0.294 -2.052 -1.461
H -2.020 -0.473 -0.744
H 0.065 0.449 1.597
H -1.682 0.540 1.351
H -0.391 3.080 1.015
H -1.780 2.596 -0.926
H 0.701 2.208 -0.782